# Calculated reaction thermochemistry (gas phase, 298.15 K, ±2 kJ/mol)

{"reaction": "C#CCN(C)C(C)=O + [H][H] (hydrogen) = C=CCN(C)C(C)=O", "type": "hydrogenation of the C#C bond to C=C", "delta_h_kj_per_mol": -178.1}
{"reaction": "C#CCN(C)C(C)=O + ClCl (chlorine) = C#CC(Cl)N(C)C(C)=O + Cl (hydrogen chloride)", "type": "chlorination of a saturated carbon", "delta_h_kj_per_mol": -120.3}
{"reaction": "O=C(O)CCC(=O)Br + CO (methanol) = COC(=O)CCC(=O)Br + O (water)", "type": "esterification with methanol", "delta_h_kj_per_mol": -21.8}
{"reaction": "O=C(O)CCC(=O)Br + C (methane) = CC(=O)Br + CCC(=O)O (propionic acid)", "type": "exchange of groups with methane", "delta_h_kj_per_mol": 10.2}
{"reaction": "C#CCC=NOC(C)=O + [H][H] (hydrogen) = C#CCCNOC(C)=O", "type": "hydrogenation of the C=N bond", "delta_h_kj_per_mol": -85.4}
{"reaction": "C#CCC=NOC(C)=O + C (methane) = C#C (acetylene) + CCC=NOC(C)=O", "type": "exchange of groups with methane", "delta_h_kj_per_mol": 21.4}
{"reaction": "CCc1ccc(S)s1 + ClCl (chlorine) = CCc1sc(S)cc1Cl + Cl (hydrogen chloride)", "type": "chlorination of the aromatic ring", "delta_h_kj_per_mol": -119.5}
{"reaction": "CCc1ccc(S)s1 + ClCl (chlorine) = CC(Cl)c1ccc(S)s1 + Cl (hydrogen chloride)", "type": "chlorination of a saturated carbon", "delta_h_kj_per_mol": -123.1}
{"reaction": "COC(=O)COCC#N + C (methane) = COC(C)=O (methyl acetate) + COCC#N", "type": "exchange of groups with methane", "delta_h_kj_per_mol": 9.0}
{"reaction": "COC(=O)COCC#N + ClCl (chlorine) = N#CCOCC(=O)OCCl + Cl (hydrogen chloride)", "type": "chlorination of a saturated carbon", "delta_h_kj_per_mol": -109.1}
{"reaction": "NN=CC=O + NO (hydroxylamine) = NN=CC=NO + O (water)", "type": "oxime formation", "delta_h_kj_per_mol": -53.9}
{"reaction": "NN=CC=O + C (methane) = C=NN + CC=O (acetaldehyde)", "type": "exchange of groups with methane", "delta_h_kj_per_mol": 36.4}
{"reaction": "N=CC(N)=O + [H][H] (hydrogen) = NCC(N)=O", "type": "hydrogenation of the C=N bond", "delta_h_kj_per_mol": -100.8}
{"reaction": "N=CC(N)=O + C (methane) = C=N + CC(N)=O (acetamide)", "type": "exchange of groups with methane", "delta_h_kj_per_mol": 33.6}